## Reaction thermochemistry, calculated (isolated molecules, 298.15 K, from a machine-learned potential, ±0.03 eV)

reaction,ΔH (eV),Gibbs energy of reaction (eV)
CN(C)c1c(CO)cccc1C1CC1 + hydrogen ([H][H]) -> CCCc1cccc(CO)c1N(C)C,-1.513,-1.188
CN(C)c1c(CO)cccc1C1CC1 + chlorine (ClCl) -> CN(C)c1c(C(O)Cl)cccc1C1CC1 + hydrogen chloride (Cl),-1.543,-1.499